Vibrations (computed, gas phase, harmonic):

N#CC/C=C\C=C/[N+](=O)[O-], C6H6N2O2

Vibrational wavenumbers, cm⁻¹: 20, 33, 39, 128, 189, 226, 302, 349, 359, 426, 513, 551, 650, 688, 784, 806, 835, 922, 933, 952, 978, 1008, 1026, 1125, 1233, 1254, 1295, 1321, 1370, 1393, 1448, 1476, 1584, 1649, 1700, 2301, 3061, 3127, 3180, 3182, 3246, 3257
Zero-point energy: 3.157 eV
Entropy at 298.15 K (vibrations below 60 cm^-1 counted as 60): 415.4 J/(mol K)
Rotational constants (GHz): 4.923, 0.461, 0.444

O=C1[C@H](Cc2ccccc2)CC[C@H]1Cl, C12H13ClO

Vibrational wavenumbers, cm⁻¹: 38, 52, 79, 92, 158, 175, 190, 266, 331, 364, 397, 418, 460, 498, 569, 610, 622, 628, 696, 719, 734, 771, 781, 830, 851, 868, 903, 933, 940, 962, 994, 1009, 1017, 1019, 1050, 1068, 1079, 1108, 1147, 1171, 1176, 1190, 1202, 1216, 1238, 1244, 1280, 1290, 1307, 1338, 1346, 1353, 1368, 1379, 1484, 1488, 1490, 1501, 1533, 1630, 1653, 1803, 3048, 3049, 3066, 3076, 3101, 3121, 3129, 3149, 3169, 3180, 3189, 3197, 3208
Zero-point energy: 6.062 eV
Entropy at 298.15 K (vibrations below 60 cm^-1 counted as 60): 460.4 J/(mol K)
Rotational constants (GHz): 1.216, 0.386, 0.381

O=C1[C@H](Cc2ccccc2)CC[C@@H]1Cl, C12H13ClO

Vibrational wavenumbers, cm⁻¹: 24, 48, 82, 86, 161, 181, 204, 244, 332, 353, 408, 414, 466, 497, 541, 599, 626, 628, 656, 714, 725, 772, 786, 822, 864, 886, 894, 936, 946, 986, 990, 1007, 1014, 1020, 1049, 1054, 1088, 1108, 1141, 1168, 1173, 1194, 1202, 1231, 1240, 1246, 1282, 1288, 1322, 1342, 1347, 1352, 1369, 1384, 1486, 1488, 1489, 1507, 1534, 1632, 1654, 1805, 3005, 3039, 3048, 3067, 3097, 3120, 3129, 3144, 3165, 3180, 3188, 3196, 3207
Zero-point energy: 6.055 eV
Entropy at 298.15 K (vibrations below 60 cm^-1 counted as 60): 459.9 J/(mol K)
Rotational constants (GHz): 0.952, 0.496, 0.453

O[C@H](/C=C/c1ccc(F)cc1)Oc1ccccc1, C15H13FO2

Vibrational wavenumbers, cm⁻¹: 16, 30, 44, 54, 74, 130, 146, 172, 196, 245, 309, 345, 373, 384, 406, 419, 421, 453, 496, 518, 534, 559, 602, 632, 646, 677, 703, 726, 766, 795, 822, 828, 838, 854, 869, 898, 909, 957, 970, 976, 980, 998, 1006, 1018, 1033, 1047, 1069, 1103, 1114, 1141, 1170, 1179, 1196, 1227, 1265, 1271, 1282, 1293, 1321, 1325, 1330, 1350, 1360, 1400, 1439, 1447, 1492, 1533, 1553, 1637, 1639, 1652, 1657, 1712, 3054, 3174, 3180, 3184, 3186, 3191, 3194, 3203, 3212, 3216, 3218, 3227, 3808
Zero-point energy: 6.638 eV
Entropy at 298.15 K (vibrations below 60 cm^-1 counted as 60): 527.6 J/(mol K)
Rotational constants (GHz): 1.367, 0.136, 0.125

O[C@H](/C=C\c1ccc(F)cc1)Oc1ccccc1, C15H13FO2

Vibrational wavenumbers, cm⁻¹: 20, 38, 52, 65, 96, 134, 144, 200, 238, 263, 292, 320, 363, 392, 416, 420, 427, 443, 500, 517, 572, 594, 608, 623, 644, 685, 703, 723, 758, 767, 786, 835, 838, 847, 852, 872, 909, 966, 980, 995, 997, 998, 1008, 1016, 1035, 1045, 1071, 1103, 1113, 1121, 1170, 1182, 1195, 1202, 1237, 1266, 1270, 1290, 1321, 1325, 1338, 1360, 1374, 1432, 1442, 1464, 1493, 1532, 1553, 1633, 1638, 1651, 1656, 1700, 3081, 3151, 3178, 3183, 3184, 3191, 3201, 3204, 3211, 3216, 3217, 3225, 3817
Zero-point energy: 6.645 eV
Entropy at 298.15 K (vibrations below 60 cm^-1 counted as 60): 521.8 J/(mol K)
Rotational constants (GHz): 0.802, 0.183, 0.165

CCc1cccc(C(C)C)c1N, C11H17N

Vibrational wavenumbers, cm⁻¹: 60, 89, 106, 144, 192, 213, 230, 256, 277, 293, 317, 331, 371, 394, 425, 481, 536, 543, 560, 612, 653, 683, 763, 791, 808, 832, 854, 919, 928, 938, 974, 976, 993, 1066, 1081, 1093, 1119, 1140, 1156, 1181, 1212, 1241, 1266, 1301, 1314, 1340, 1352, 1361, 1393, 1404, 1415, 1422, 1486, 1491, 1502, 1506, 1507, 1511, 1516, 1521, 1524, 1640, 1646, 1673, 3012, 3022, 3026, 3037, 3040, 3076, 3101, 3105, 3110, 3117, 3121, 3124, 3169, 3191, 3207, 3570, 3668
Zero-point energy: 7.043 eV
Entropy at 298.15 K (vibrations below 60 cm^-1 counted as 60): 454.2 J/(mol K)
Rotational constants (GHz): 1.559, 0.646, 0.516